**Electron affinities of radicals (calculated, gas phase, 298.15 K, machine-learned potential, ±0.5 kcal/mol)**

radical                anion                   electron affinity (kcal/mol)
N#Cc1cc2ccc([S])cc2o1  N#Cc1cc2ccc([S-])cc2o1  66.5